# Acidities of N#CCC(=O)C=CCCN (computed, gas phase, 298.15 K, machine-learned potential, ±0.5 kcal/mol)

| ion formed | atom | deprotonation enthalpy (kcal/mol) |
| --- | --- | --- |
| N#C[CH-]C(=O)C=CCCN | C | 332.7 |
| N#CCC(=O)C=CCC[NH-] | N | 379.2 |